Computed positions (Å) and forces (eV/Å, ±0.009), one bond to hydrogen stretched or pressed. Atoms in the order of the SMILES, hydrogens last

molecule,bond,relaxed length (Å),length (Å),"force on H, away from its neighbour (eV/Å)",energy above the relaxed shape (eV)
Nc1ccc([C@H]2CC[C@H](Cl)CC2)cc1,C3–H17,1.081,1.298,-4.126,0.546
O=C/C=C\[C@@H](O)c1ccco1,C9–H18,1.075,0.945,6.931,0.395

Nc1ccc([C@H]2CC[C@H](Cl)CC2)cc1:

atom x y z Fx Fy Fz
N1 -0.032 2.656 -4.277 0.059 0.019 0.028
C2 -0.141 1.926 -3.090 -0.245 0.054 -0.268
C3 -1.281 1.168 -2.820 -2.778 0.027 -2.306
C4 -1.353 0.393 -1.668 -0.215 -0.020 -0.140
C5 -0.304 0.343 -0.754 0.080 0.050 -0.019
C6 -0.393 -0.512 0.485 -0.031 0.004 -0.002
C7 0.647 -1.636 0.482 0.025 0.014 -0.004
C8 0.526 -2.518 1.721 -0.015 -0.006 0.010
C9 0.647 -1.677 2.977 -0.030 -0.009 -0.013
Cl10 0.473 -2.722 4.429 0.007 0.001 0.006
C11 -0.390 -0.571 3.013 0.011 -0.029 -0.020
C12 -0.266 0.309 1.771 -0.030 0.002 0.002
C13 0.831 1.107 -1.034 -0.024 -0.027 0.035
C14 0.915 1.885 -2.179 0.024 -0.035 0.049
H15 0.600 3.437 -4.219 0.002 -0.003 -0.004
H16 -0.916 2.936 -4.669 -0.027 -0.021 0.013
H17 -2.276 1.185 -3.654 3.174 -0.035 2.636
H18 -2.248 -0.186 -1.479 -0.003 -0.009 0.011
H19 -1.384 -0.981 0.489 0.007 0.002 0.004
H20 1.648 -1.194 0.442 -0.015 -0.008 -0.003
H21 0.536 -2.240 -0.420 0.003 -0.007 -0.004
H22 1.288 -3.297 1.720 0.005 0.001 0.002
H23 -0.448 -3.016 1.731 0.007 0.006 0.000
H24 1.649 -1.255 3.050 0.012 0.008 0.000
H25 -0.270 0.019 3.921 -0.001 0.016 0.016
H26 -1.382 -1.027 3.049 0.001 0.001 0.000
H27 0.703 0.816 1.778 0.015 0.010 -0.001
H28 -1.029 1.088 1.789 0.008 -0.003 -0.003
H29 1.670 1.098 -0.348 -0.001 0.002 -0.011
H30 1.810 2.463 -2.375 -0.024 -0.005 -0.012

O=C/C=C\[C@@H](O)c1ccco1:

atom x y z Fx Fy Fz
O1 -1.524 1.125 -2.782 -0.007 -0.013 -0.003
C2 -2.073 0.044 -2.667 0.019 0.025 0.011
C3 -2.033 -0.798 -1.466 -0.005 -0.022 0.008
C4 -1.148 -0.657 -0.467 -0.008 0.010 -0.016
C5 -0.068 0.404 -0.408 -0.010 -0.003 0.021
O6 -0.604 1.696 -0.218 0.009 -0.011 -0.013
C7 0.867 0.153 0.724 0.005 0.007 0.003
C8 1.300 0.915 1.755 -0.008 -0.082 -0.056
C9 2.203 0.087 2.503 -3.405 -1.666 -5.600
C10 2.241 -1.105 1.865 -0.069 0.053 -0.065
O11 1.428 -1.087 0.771 0.000 -0.022 -0.019
H12 -2.651 -0.360 -3.512 -0.005 -0.004 -0.006
H13 -2.754 -1.604 -1.428 -0.002 0.006 -0.006
H14 -1.194 -1.353 0.362 0.001 0.001 0.001
H15 0.494 0.364 -1.349 -0.003 0.004 -0.004
H16 -1.005 1.922 -1.067 -0.002 -0.001 0.004
H17 1.007 1.930 1.946 0.003 0.005 0.005
H18 2.680 0.317 3.286 3.490 1.706 5.740
H19 2.766 -2.025 2.044 -0.004 0.005 -0.004